## Bond strengths of N=CCl, calculated (isolated molecules, 298.15 K, ±0.4 kcal/mol)

bond	radicals formed	bond dissociation enthalpy (kcal/mol)
C-H	N=[C]Cl + [H]	98.9
N-H	[N]=CCl + [H]	95.9
C-Cl	[CH]=N + [Cl]	86.3